## Conformers (calculated, gas phase, atoms numbered as in the SMILES, hydrogens last, ±0.1 kcal/mol)

### Oc1cnnc(/N=N/[C@]2(C(F)(F)F)CSC[C@@H](F)[C@H]2O)n1

{"conformer": "1", "shape": "H22-O1-C2-C3 180°; N5-C6-N7-N8 54°; N7-N8-C9-C10 -119°; N8-C9-C10-F11 172°; C17-C19-O20-H30 -163°; N8 on C9 equatorial; C10 on C9 axial; F18 on C17 axial; O20 on C19 equatorial; hydrogen bond O20-H···N7 2.21 Å", "delta_e_kcal_per_mol": 0.00}
{"conformer": "2", "shape": "H22-O1-C2-C3 180°; N5-C6-N7-N8 51°; N7-N8-C9-C10 -100°; N8-C9-C10-F11 -65°; C17-C19-O20-H30 -167°", "delta_e_kcal_per_mol": 0.09}
{"conformer": "3", "shape": "H22-O1-C2-C3 -179°; N5-C6-N7-N8 -52°; N7-N8-C9-C10 -16°; N8-C9-C10-F11 69°; C17-C19-O20-H30 66°; N8 on C9 equatorial; C10 on C9 axial; F18 on C17 axial; O20 on C19 equatorial", "delta_e_kcal_per_mol": 1.56}
{"conformer": "4", "shape": "H22-O1-C2-C3 179°; N5-C6-N7-N8 -140°; N7-N8-C9-C10 157°; N8-C9-C10-F11 -55°; C17-C19-O20-H30 -72°", "delta_e_kcal_per_mol": 2.04}

### Oc1cnnc2ccccc12

{"conformer": "1", "shape": "H12-O1-C2-C3 0°", "delta_e_kcal_per_mol": 0.00}
{"conformer": "2", "shape": "H12-O1-C2-C3 180°", "delta_e_kcal_per_mol": 1.39}